Tautomeric equilibria (computed, isolated molecules, 298.15 K, ±0.017 eV)

{"tautomer_a": "C#CN1CC(O)C=C1O", "tautomer_b": "C#CN1CC(O)CC1=O", "delta_h_a_to_b_ev": -0.900, "delta_g_a_to_b_ev": -0.897, "b_at_equilibrium": ">99"}
{"tautomer_a": "C#CN1CCC=C1O", "tautomer_b": "C#CN1CCCC1=O", "delta_h_a_to_b_ev": -1.036, "delta_g_a_to_b_ev": -1.034, "b_at_equilibrium": ">99"}